Electron affinities of radicals (calculated, gas phase, 298.15 K, ±2 kJ/mol)

radical: anion, electron affinity (kJ/mol)
N=CC[S]: N=CC[S-], 239.4
COC(=O)c1cccc(OCC[O])c1: COC(=O)c1cccc(OCC[O-])c1, 236.8
O=C[CH]SC(=O)CF: O=C[CH-]SC(=O)CF, 225.5
O=CCSC(=O)[CH]F: O=CCSC(=O)[CH-]F, 239.7
CC(C)[C](O)C(=O)OCC#N: CC(C)[C-](O)C(=O)OCC#N, 164.3
CC(C)C([O])C(=O)OCC#N: CC(C)C([O-])C(=O)OCC#N, 265.3
CC(C)C(O)C(=O)O[CH]C#N: CC(C)C(O)C(=O)O[CH-]C#N, 196.6
CCCN(C)C(=O)[CH]S(C)(=O)=O: CCCN(C)C(=O)[CH-]S(C)(=O)=O, 276.0
[CH2]S(=O)(=O)CC(=O)N(C)CCC: [CH2-]S(=O)(=O)CC(=O)N(C)CCC, 231.9
[CH2]C(=O)NC1CCCCO1: [CH2-]C(=O)NC1CCCCO1, 150.8
CC(=O)[N]C1CCCCO1: CC(=O)[N-]C1CCCCO1, 285.2
OC(C[S])CC1CC1: OC(C[S-])CC1CC1, 239.0
C=CC[N]CCO: C=CC[N-]CCO, 134.0
C=CCNCC[O]: C=CCNCC[O-], 200.7